Bond lengths and angles (computed, isolated molecules, atoms numbered as in the SMILES, hydrogens last):

COC/C=C\[C@@H]1C[C@H]1CCl:

| bond | length (Å) |
| --- | --- |
| C1-O2 | 1.414 |
| O2-C3 | 1.410 |
| C3-C4 | 1.506 |
| C4=C5 | 1.337 |
| C5-C6 | 1.473 |
| C6-C7 | 1.512 |
| C7-C8 | 1.499 |
| C8-C9 | 1.491 |
| C9-Cl10 | 1.795 |
| C8-C6 | 1.509 |
| C1-H11 | 1.092 |
| C1-H12 | 1.094 |
| C1-H13 | 1.086 |
| C3-H14 | 1.097 |
| C3-H15 | 1.092 |
| C4-H16 | 1.084 |
| C5-H17 | 1.086 |
| C6-H18 | 1.079 |
| C7-H19 | 1.080 |
| C7-H20 | 1.080 |
| C8-H21 | 1.082 |
| C9-H22 | 1.086 |
| C9-H23 | 1.087 |

| angle | value (degrees) |
| --- | --- |
| C1-O2-C3 | 112.2 |
| O2-C3-C4 | 115.9 |
| C3-C4-C5 | 128.4 |
| C4-C5-C6 | 127.9 |
| C5-C6-C7 | 118.0 |
| C5-C6-C8 | 118.5 |
| C7-C6-C8 | 59.5 |
| C6-C7-C8 | 60.1 |
| C7-C8-C9 | 118.1 |
| C7-C8-C6 | 60.4 |
| C9-C8-C6 | 119.0 |
| C8-C9-Cl10 | 111.5 |

C=CN(C(=O)[C@@H](C)O[C@@H]1CC[C@H](N(C)C)C1)C1CC1:

| bond | length (Å) |
| --- | --- |
| C1=C2 | 1.335 |
| C2-N3 | 1.403 |
| N3-C4 | 1.384 |
| C4=O5 | 1.216 |
| C4-C6 | 1.536 |
| C6-C7 | 1.514 |
| C6-O8 | 1.422 |
| O8-C9 | 1.425 |
| C9-C10 | 1.523 |
| C10-C11 | 1.540 |
| C11-C12 | 1.547 |
| C12-N13 | 1.458 |
| N13-C14 | 1.453 |
| N13-C15 | 1.454 |
| C12-C16 | 1.526 |
| N3-C17 | 1.435 |
| C17-C18 | 1.492 |
| C18-C19 | 1.500 |
| C16-C9 | 1.525 |
| C19-C17 | 1.503 |
| C1-H20 | 1.078 |
| C1-H21 | 1.078 |
| C2-H22 | 1.077 |
| C6-H23 | 1.091 |
| C7-H24 | 1.087 |
| C7-H25 | 1.088 |
| C7-H26 | 1.089 |
| C9-H27 | 1.093 |
| C10-H28 | 1.090 |
| C10-H29 | 1.088 |
| C11-H30 | 1.089 |
| C11-H31 | 1.089 |
| C12-H32 | 1.106 |
| C14-H33 | 1.087 |
| C14-H34 | 1.102 |
| C14-H35 | 1.089 |
| C15-H36 | 1.089 |
| C15-H37 | 1.102 |
| C15-H38 | 1.087 |
| C16-H39 | 1.093 |
| C16-H40 | 1.088 |
| C17-H41 | 1.083 |
| C18-H42 | 1.078 |
| C18-H43 | 1.078 |
| C19-H44 | 1.079 |
| C19-H45 | 1.079 |

| angle | value (degrees) |
| --- | --- |
| C1-C2-N3 | 125.2 |
| C2-N3-C4 | 122.1 |
| C2-N3-C17 | 118.4 |
| C4-N3-C17 | 117.9 |
| N3-C4-O5 | 121.7 |
| N3-C4-C6 | 117.5 |
| O5-C4-C6 | 120.9 |
| C4-C6-C7 | 110.7 |
| C4-C6-O8 | 111.4 |
| C7-C6-O8 | 112.3 |
| C6-O8-C9 | 115.7 |
| O8-C9-C10 | 109.8 |
| O8-C9-C16 | 113.8 |
| C10-C9-C16 | 103.4 |

CN[C@@H]1C[C@@H](NO)C[C@H]1NC(=O)N[C@H]1C[C@@H]1C(F)F:

| bond | length (Å) |
| --- | --- |
| C1-N2 | 1.456 |
| N2-C3 | 1.458 |
| C3-C4 | 1.538 |
| C4-C5 | 1.545 |
| C5-N6 | 1.473 |
| N6-O7 | 1.439 |
| C5-C8 | 1.529 |
| C8-C9 | 1.524 |
| C9-N10 | 1.451 |
| N10-C11 | 1.362 |
| C11=O12 | 1.221 |
| C11-N13 | 1.385 |
| N13-C14 | 1.425 |
| C14-C15 | 1.499 |
| C15-C16 | 1.499 |
| C16-C17 | 1.492 |
| C17-F18 | 1.361 |
| C17-F19 | 1.363 |
| C9-C3 | 1.534 |
| C16-C14 | 1.507 |
| C1-H20 | 1.088 |
| C1-H21 | 1.097 |
| C1-H22 | 1.089 |
| N2-H23 | 1.013 |
| C3-H24 | 1.097 |
| C4-H25 | 1.087 |
| C4-H26 | 1.093 |
| C5-H27 | 1.091 |
| N6-H28 | 1.016 |
| O7-H29 | 0.960 |
| C8-H30 | 1.089 |
| C8-H31 | 1.087 |
| C9-H32 | 1.088 |
| N10-H33 | 1.007 |
| N13-H34 | 1.007 |
| C14-H35 | 1.085 |
| C15-H36 | 1.079 |
| C15-H37 | 1.078 |
| C16-H38 | 1.080 |
| C17-H39 | 1.089 |

| angle | value (degrees) |
| --- | --- |
| C1-N2-C3 | 112.9 |
| N2-C3-C4 | 110.6 |
| N2-C3-C9 | 108.9 |
| C4-C3-C9 | 103.2 |
| C3-C4-C5 | 106.5 |
| C4-C5-N6 | 107.8 |
| C4-C5-C8 | 105.4 |
| N6-C5-C8 | 109.8 |
| C5-N6-O7 | 107.8 |
| C5-C8-C9 | 104.3 |
| C8-C9-N10 | 110.4 |
| C8-C9-C3 | 102.7 |
| N10-C9-C3 | 111.1 |
| C9-N10-C11 | 119.3 |

CC(=O)c1cccc(CN)c1:

| bond | length (Å) |
| --- | --- |
| C1-C2 | 1.508 |
| C2=O3 | 1.215 |
| C2-C4 | 1.495 |
| C4:C5 | 1.397 |
| C5:C6 | 1.385 |
| C6:C7 | 1.394 |
| C7:C8 | 1.391 |
| C8-C9 | 1.507 |
| C9-N10 | 1.462 |
| C8:C11 | 1.395 |
| C11:C4 | 1.393 |
| C1-H12 | 1.085 |
| C1-H13 | 1.090 |
| C1-H14 | 1.090 |
| C5-H15 | 1.080 |
| C6-H16 | 1.081 |
| C7-H17 | 1.083 |
| C9-H18 | 1.095 |
| C9-H19 | 1.092 |
| N10-H20 | 1.012 |
| N10-H21 | 1.011 |
| C11-H22 | 1.080 |

| angle | value (degrees) |
| --- | --- |
| C1-C2-O3 | 120.9 |
| C1-C2-C4 | 118.6 |
| O3-C2-C4 | 120.6 |
| C2-C4-C5 | 118.5 |
| C2-C4-C11 | 121.8 |
| C5-C4-C11 | 119.8 |
| C4-C5-C6 | 119.8 |
| C5-C6-C7 | 120.1 |
| C6-C7-C8 | 120.8 |
| C7-C8-C9 | 120.7 |
| C7-C8-C11 | 118.8 |
| C9-C8-C11 | 120.4 |
| C8-C9-N10 | 111.0 |
| C8-C11-C4 | 120.8 |

NC[C@@H]1C[C@H](S)CC[C@@H]1CO:

| bond | length (Å) |
| --- | --- |
| N1-C2 | 1.469 |
| C2-C3 | 1.528 |
| C3-C4 | 1.531 |
| C4-C5 | 1.523 |
| C5-S6 | 1.819 |
| C5-C7 | 1.525 |
| C7-C8 | 1.528 |
| C8-C9 | 1.533 |
| C9-C10 | 1.530 |
| C10-O11 | 1.410 |
| C9-C3 | 1.541 |
| N1-H12 | 1.012 |
| N1-H13 | 1.012 |
| C2-H14 | 1.091 |
| C2-H15 | 1.095 |
| C3-H16 | 1.097 |
| C4-H17 | 1.094 |
| C4-H18 | 1.093 |
| C5-H19 | 1.092 |
| S6-H20 | 1.338 |
| C7-H21 | 1.093 |
| C7-H22 | 1.091 |
| C8-H23 | 1.091 |
| C8-H24 | 1.094 |
| C9-H25 | 1.094 |
| C10-H26 | 1.095 |
| C10-H27 | 1.091 |
| O11-H28 | 0.973 |

| angle | value (degrees) |
| --- | --- |
| N1-C2-C3 | 113.2 |
| C2-C3-C4 | 111.6 |
| C2-C3-C9 | 116.4 |
| C4-C3-C9 | 111.5 |
| C3-C4-C5 | 111.0 |
| C4-C5-S6 | 112.3 |
| C4-C5-C7 | 110.9 |
| S6-C5-C7 | 107.8 |
| C5-C7-C8 | 110.4 |
| C7-C8-C9 | 112.7 |
| C8-C9-C10 | 110.5 |
| C8-C9-C3 | 108.1 |
| C10-C9-C3 | 116.3 |
| C9-C10-O11 | 113.6 |

NC[C@@H]1C[C@H](S)CC[C@H]1CO:

| bond | length (Å) |
| --- | --- |
| N1-C2 | 1.468 |
| C2-C3 | 1.530 |
| C3-C4 | 1.534 |
| C4-C5 | 1.521 |
| C5-S6 | 1.817 |
| C5-C7 | 1.519 |
| C7-C8 | 1.523 |
| C8-C9 | 1.530 |
| C9-C10 | 1.528 |
| C10-O11 | 1.408 |
| C9-C3 | 1.538 |
| N1-H12 | 1.012 |
| N1-H13 | 1.012 |
| C2-H14 | 1.092 |
| C2-H15 | 1.095 |
| C3-H16 | 1.100 |
| C4-H17 | 1.091 |
| C4-H18 | 1.096 |
| C5-H19 | 1.094 |
| S6-H20 | 1.339 |
| C7-H21 | 1.094 |
| C7-H22 | 1.090 |
| C8-H23 | 1.091 |
| C8-H24 | 1.096 |
| C9-H25 | 1.097 |
| C10-H26 | 1.091 |
| C10-H27 | 1.099 |
| O11-H28 | 0.972 |

| angle | value (degrees) |
| --- | --- |
| N1-C2-C3 | 112.5 |
| C2-C3-C4 | 107.8 |
| C2-C3-C9 | 115.4 |
| C4-C3-C9 | 110.3 |
| C3-C4-C5 | 112.8 |
| C4-C5-S6 | 112.1 |
| C4-C5-C7 | 110.7 |
| S6-C5-C7 | 112.6 |
| C5-C7-C8 | 110.4 |
| C7-C8-C9 | 113.1 |
| C8-C9-C10 | 108.2 |
| C8-C9-C3 | 109.9 |
| C10-C9-C3 | 115.1 |
| C9-C10-O11 | 114.8 |